Calculated bond dissociation enthalpy by substituent (isolated molecules, 298.15 K, machine-learned potential, ±0.5 kcal/mol):

substituent: molecule, product, bond dissociation enthalpy (kcal/mol)
- benzyl: O=P(O)(O)OCCCCc1ccccc1, O=P(O)(O)OC[CH]CCc1ccccc1 + [H], 98.2
- carboxy: O=C(O)CCCOP(=O)(O)O, O=C(O)C[CH]COP(=O)(O)O + [H], 98.4
- acetyl: CC(=O)CCCOP(=O)(O)O, CC(=O)C[CH]COP(=O)(O)O + [H], 99.2
- H: CCCOP(=O)(O)O, C[CH]COP(=O)(O)O + [H], 100.0
- dimethylamino: CN(C)CCCOP(=O)(O)O, CN(C)C[CH]COP(=O)(O)O + [H], 100.0
- fluoro: O=P(O)(O)OCCCF, O=P(O)(O)OC[CH]CF + [H], 100.6
- ethynyl: C#CCCCOP(=O)(O)O, C#CC[CH]COP(=O)(O)O + [H], 101.1

- methoxycarbonyl: C#CC(N)C(=O)OCC(=O)OC, C#C[CH]C(=O)OCC(=O)OC + [NH2], 69.8
- hydroxymethyl: C#CC(N)C(=O)OCCO, C#C[CH]C(=O)OCCO + [NH2], 70.0
- mercapto: C#CC(N)C(=O)OCS, C#C[CH]C(=O)OCS + [NH2], 70.1
- hydroxy: C#CC(N)C(=O)OCO, C#C[CH]C(=O)OCO + [NH2], 70.2
- nitro: C#CC(N)C(=O)OC[N+](=O)[O-], C#C[CH]C(=O)OC[N+](=O)[O-] + [NH2], 70.2
- dimethylamino: C#CC(N)C(=O)OCN(C)C, C#C[CH]C(=O)OCN(C)C + [NH2], 70.3
- trifluoromethyl: C#CC(N)C(=O)OCC(F)(F)F, C#C[CH]C(=O)OCC(F)(F)F + [NH2], 70.3
- acetamido: C#CC(N)C(=O)OCNC(C)=O, C#C[CH]C(=O)OCNC(C)=O + [NH2], 70.4
- H: C#CC(N)C(=O)OC, C#C[CH]C(=O)OC + [NH2], 70.4
- acetoxy: C#CC(N)C(=O)OCOC(C)=O, C#C[CH]C(=O)OCOC(C)=O + [NH2], 70.5
- amino: C#CC(N)C(=O)OCN, C#C[CH]C(=O)OCN + [NH2], 70.5
- vinyl: C#CC(N)C(=O)OCC=C, C#C[CH]C(=O)OCC=C + [NH2], 70.5
- methylsulfonyl: C#CC(N)C(=O)OCS(C)(=O)=O, C#C[CH]C(=O)OCS(C)(=O)=O + [NH2], 70.5
- methyl: C#CC(N)C(=O)OCC, C#C[CH]C(=O)OCC + [NH2], 70.6
- methoxy: C#CC(N)C(=O)OCOC, C#C[CH]C(=O)OCOC + [NH2], 70.7
- benzyl: C#CC(N)C(=O)OCCc1ccccc1, C#C[CH]C(=O)OCCc1ccccc1 + [NH2], 70.7
- cyclopropyl: C#CC(N)C(=O)OCC1CC1, C#C[CH]C(=O)OCC1CC1 + [NH2], 70.7
- ethyl: C#CC(N)C(=O)OCCC, C#C[CH]C(=O)OCCC + [NH2], 70.9
- aminomethyl: C#CC(N)C(=O)OCCN, C#C[CH]C(=O)OCCN + [NH2], 71.4
- bromo: C#CC(N)C(=O)OCBr, C#C[CH]C(=O)OCBr + [NH2], 71.7

- hydroxy: CN(C)C(O)(O)CO, CN(C)C(O)(O)[CH]O + [H], 96.2
- dihydroxyboryl: CN(C)C(O)(O)CB(O)O, CN(C)C(O)(O)[CH]B(O)O + [H], 96.5
- dimethylphosphino: CN(C)C(O)(O)CP(C)C, CN(C)C(O)(O)[CH]P(C)C + [H], 97.1
- methoxycarbonyl: COC(=O)CC(O)(O)N(C)C, COC(=O)[CH]C(O)(O)N(C)C + [H], 98.5
- oxiranyl: CN(C)C(O)(O)CC1CO1, CN(C)C(O)(O)[CH]C1CO1 + [H], 98.8
- 2-oxopropyl: CC(=O)CCC(O)(O)N(C)C, CC(=O)C[CH]C(O)(O)N(C)C + [H], 98.8
- chloro: CN(C)C(O)(O)CCl, CN(C)C(O)(O)[CH]Cl + [H], 99.0
- acetoxy: CC(=O)OCC(O)(O)N(C)C, CC(=O)O[CH]C(O)(O)N(C)C + [H], 100.8
- H: CN(C)C(C)(O)O, [CH2]C(O)(O)N(C)C + [H], 102.8